**Conformers, computed (isolated molecules, atoms numbered as in the SMILES, hydrogens last, ±0.004 eV)**

CC(=O)C[C@@H](C)[C@]1(NC(C)=O)C[C@@H](S)C1:

conformer,shape,energy above the lowest (eV)
1,C1-C2-C4-C5 -169°; C2-C4-C5-C6 74°; C4-C5-C7-N8 -63°; C5-C7-N8-C9 -179°; C7-N8-C9-C10 176°,0.000
2,C1-C2-C4-C5 -89°; C2-C4-C5-C6 -175°; C4-C5-C7-N8 -45°; C5-C7-N8-C9 -91°; C7-N8-C9-C10 180°; hydrogen bond N8-H···O3 2.16 Å,0.017
3,C1-C2-C4-C5 -63°; C2-C4-C5-C6 163°; C4-C5-C7-N8 58°; C5-C7-N8-C9 72°; C7-N8-C9-C10 -176°,0.020
4,C1-C2-C4-C5 -65°; C2-C4-C5-C6 166°; C4-C5-C7-N8 59°; C5-C7-N8-C9 73°; C7-N8-C9-C10 -179°,0.023
5,C1-C2-C4-C5 -165°; C2-C4-C5-C6 72°; C4-C5-C7-N8 176°; C5-C7-N8-C9 180°; C7-N8-C9-C10 177°,0.029

O=C(O)[C@@H]1CC[C@@H](CO)C1:

conformer,shape,energy above the lowest (eV)
1,O1-C2-O3-H11 -1°; O1-C2-C4-C5 103°; C6-C7-C8-O9 59°; C7-C8-O9-H20 179°,0.000
2,O1-C2-O3-H11 1°; O1-C2-C4-C5 17°; C6-C7-C8-O9 179°; C7-C8-O9-H20 179°,0.002
3,O1-C2-O3-H11 -1°; O1-C2-C4-C5 98°; C6-C7-C8-O9 177°; C7-C8-O9-H20 59°,0.005
4,O1-C2-O3-H11 1°; O1-C2-C4-C5 13°; C6-C7-C8-O9 -60°; C7-C8-O9-H20 -64°,0.025
5,O1-C2-O3-H11 1°; O1-C2-C4-C5 25°; C6-C7-C8-O9 58°; C7-C8-O9-H20 77°,0.026

O=C(C[C@@H]1CO1)/N=C/C1CC1:

conformer,shape,energy above the lowest (eV)
1,O1-C2-C3-C4 -8°; C2-C3-C4-C5 -96°; O1-C2-N7-C8 41°; N7-C8-C9-C10 147°,0.000
2,O1-C2-C3-C4 4°; C2-C3-C4-C5 -95°; O1-C2-N7-C8 -39°; N7-C8-C9-C10 -33°,0.009
3,O1-C2-C3-C4 -150°; C2-C3-C4-C5 136°; O1-C2-N7-C8 47°; N7-C8-C9-C10 26°,0.014
4,O1-C2-C3-C4 106°; C2-C3-C4-C5 -91°; O1-C2-N7-C8 42°; N7-C8-C9-C10 147°,0.020
5,O1-C2-C3-C4 128°; C2-C3-C4-C5 -92°; O1-C2-N7-C8 -40°; N7-C8-C9-C10 -147°,0.026

O=C(C[C@@H]1CO1)/N=C\C1CC1:

conformer,shape,energy above the lowest (eV)
1,O1-C2-C3-C4 -140°; C2-C3-C4-C5 135°; O1-C2-N7-C8 75°; N7-C8-C9-C10 144°,0.000
2,O1-C2-C3-C4 40°; C2-C3-C4-C5 144°; O1-C2-N7-C8 -87°; N7-C8-C9-C10 146°,0.004
3,O1-C2-C3-C4 52°; C2-C3-C4-C5 143°; O1-C2-N7-C8 -80°; N7-C8-C9-C10 147°,0.005
4,O1-C2-C3-C4 -8°; C2-C3-C4-C5 -97°; O1-C2-N7-C8 -75°; N7-C8-C9-C10 148°,0.039
5,O1-C2-C3-C4 -170°; C2-C3-C4-C5 140°; O1-C2-N7-C8 72°; N7-C8-C9-C10 28°,0.127